Reaction energies, computed (gas phase, 298.15 K, from a machine-learned potential, ±0.8 kcal/mol):

| reaction | heat of reaction (kcal/mol) | Gibbs energy of reaction (kcal/mol) |
| --- | --- | --- |
| CC(C)(C)N1CC(C=O)CC1=O + hydroxylamine (NO) → CC(C)(C)N1CC(C=NO)CC1=O + water (O) | -13.0 | -11.7 |